Conformers, calculated (gas phase, atoms numbered as in the SMILES, hydrogens last, ±0.4 kJ/mol)

CSC/C=C\CS(C)(=O)=O:

conformer	shape	ΔE (kJ/mol)
1	C1-S2-C3-C4 67°; S2-C3-C4-C5 -108°; C4-C5-C6-S7 -114°; C5-C6-S7-C8 65°	0.0
2	C1-S2-C3-C4 69°; S2-C3-C4-C5 -113°; C4-C5-C6-S7 -84°; C5-C6-S7-C8 -55°	0.4
3	C1-S2-C3-C4 174°; S2-C3-C4-C5 88°; C4-C5-C6-S7 -126°; C5-C6-S7-C8 63°	0.5
4	C1-S2-C3-C4 -65°; S2-C3-C4-C5 138°; C4-C5-C6-S7 -91°; C5-C6-S7-C8 -53°	1.6
5	C1-S2-C3-C4 66°; S2-C3-C4-C5 -125°; C4-C5-C6-S7 115°; C5-C6-S7-C8 172°	2.5

CSC/C=C/CSC:

conformer	shape	ΔE (kJ/mol)
1	C1-S2-C3-C4 72°; S2-C3-C4-C5 -106°; C4-C5-C6-S7 -106°; C5-C6-S7-C8 72°	0.0
2	C1-S2-C3-C4 -67°; S2-C3-C4-C5 112°; C4-C5-C6-S7 -112°; C5-C6-S7-C8 66°	2.1
3	C1-S2-C3-C4 65°; S2-C3-C4-C5 -114°; C4-C5-C6-S7 -113°; C5-C6-S7-C8 -172°	6.5
4	C1-S2-C3-C4 67°; S2-C3-C4-C5 -111°; C4-C5-C6-S7 -12°; C5-C6-S7-C8 -69°	6.9
5	C1-S2-C3-C4 -71°; S2-C3-C4-C5 -112°; C4-C5-C6-S7 -111°; C5-C6-S7-C8 65°	7.1

CSC/C=C\CSC:

conformer	shape	ΔE (kJ/mol)
1	C1-S2-C3-C4 67°; S2-C3-C4-C5 -109°; C4-C5-C6-S7 -109°; C5-C6-S7-C8 67°	0.0
2	C1-S2-C3-C4 -172°; S2-C3-C4-C5 -109°; C4-C5-C6-S7 117°; C5-C6-S7-C8 -64°	4.5
3	C1-S2-C3-C4 66°; S2-C3-C4-C5 -109°; C4-C5-C6-S7 -99°; C5-C6-S7-C8 -172°	5.4
4	C1-S2-C3-C4 60°; S2-C3-C4-C5 102°; C4-C5-C6-S7 -119°; C5-C6-S7-C8 66°	6.3
5	C1-S2-C3-C4 68°; S2-C3-C4-C5 -111°; C4-C5-C6-S7 -89°; C5-C6-S7-C8 -60°	6.8